Reaction energies, computed (isolated molecules, 298.15 K, ±0.5 to 1.3 kcal/mol):

reaction                                                                                                                  ΔH (kcal/mol)
CCC#CCC(N)=O + [H][H] -> CCC=CCC(N)=O                                                                                     -38.3
CCC#CCC(N)=O + ClCl -> CCC#CC(Cl)C(N)=O + Cl                                                                              -23.4
CCC#CCC(N)=O + ClCl -> CC(Cl)C#CCC(N)=O + Cl                                                                              -28.1
CCC#CCC(N)=O + O -> CCC#CCC(=O)O + N                                                                                      3.7
CP(C)C=CC=CC=O + C=CC=C -> CP(C)C1CC=CCC1C=CC=O                                                                           -33.5
CP(C)C=CC=CC=O + O -> CP(C)C=CC=CC(O)O                                                                                    -3.0
CP(C)C=CC=CC=O + C=CC=C -> CP(C)C=CC1CC=CCC1C=O                                                                           -32.0
CP(C)C=CC=CC=O + Br -> CP(C)C=CCC(Br)C=O                                                                                  -7.2
CS(=O)(=O)c1c(CO)cccc1N=Cc1cnc2[nH]nnc2c1 + ClCl -> O=S(=O)(CCl)c1c(CO)cccc1N=Cc1cnc2[nH]nnc2c1 + Cl                      -21.5
CS(=O)(=O)c1c(CO)cccc1N=Cc1cnc2[nH]nnc2c1 + O[N+](=O)[O-] -> CS(=O)(=O)c1c(N=Cc2cnc3[nH]nnc3c2)ccc([N+](=O)[O-])c1CO + O  -22.6
CS(=O)(=O)c1c(CO)cccc1N=Cc1cnc2[nH]nnc2c1 + O[N+](=O)[O-] -> CS(=O)(=O)c1c(CO)cccc1N=Cc1cnc2[nH]nnc2c1[N+](=O)[O-] + O    -20.5
CS(=O)(=O)c1c(CO)cccc1N=Cc1cnc2[nH]nnc2c1 + [H][H] -> CS(=O)(=O)c1c(CO)cccc1NCc1cnc2[nH]nnc2c1                            -22.6
N#Cc1cc(Cl)ccc1N + C -> C#N + Cc1cc(Cl)ccc1N                                                                              9.5
N#Cc1cc(Cl)ccc1N + O -> NC(=O)c1cc(Cl)ccc1N                                                                               -19.2
N#Cc1cc(Cl)ccc1N + ClCl -> N#Cc1c(N)ccc(Cl)c1Cl + Cl                                                                      -25.9
N#Cc1cc(Cl)ccc1N + O[N+](=O)[O-] -> N#Cc1cc(Cl)c([N+](=O)[O-])cc1N + O                                                    -21.9
OC1CCC(Br)CC1 -> O=C1CCC(Br)CC1 + [H][H]                                                                                  15.4
OC1CCC(Br)CC1 -> OC1CC=CCC1 + Br                                                                                          18.4
OC1CCC(Br)CC1 -> BrC1CC=CCC1 + O                                                                                          10.8
OC1CCC(Br)CC1 + Cl -> OC1CCC(Cl)CC1 + Br                                                                                  1.9
C=COCC(=C)C=C + O -> C=COCC(C)(O)C=C                                                                                      -11.3
C=COCC(=C)C=C + Cl -> C=COCC(=C)CCCl                                                                                      -12.3
C=COCC(=C)C=C + C=CC=C -> C=CC(=C)COC1CC=CCC1                                                                             -37.6
C=COCC(=C)C=C + ClCl -> C=COC(Cl)C(=C)C=C + Cl                                                                            -29.2
O=C=CC=Cc1ccc(C(F)(F)F)cc1 + Br -> O=C=CC(Br)Cc1ccc(C(F)(F)F)cc1                                                          -10.3
O=C=CC=Cc1ccc(C(F)(F)F)cc1 + ClCl -> O=C=CC=Cc1ccc(C(F)(F)F)c(Cl)c1 + Cl                                                  -26.2
O=C=CC=Cc1ccc(C(F)(F)F)cc1 + C=C -> O=C1C=CC(c2ccc(C(F)(F)F)cc2)CC1                                                       -44.3
O=C=CC=Cc1ccc(C(F)(F)F)cc1 + O -> O=C=CC(O)Cc1ccc(C(F)(F)F)cc1                                                            -5.3
CC(=O)NCCc1cccc(C(N)=O)c1 + O[N+](=O)[O-] -> CC(=O)NCCc1cc(C(N)=O)cc([N+](=O)[O-])c1 + O                                  -30.2
CC(=O)NCCc1cccc(C(N)=O)c1 + ClCl -> CC(=O)NC(Cl)Cc1cccc(C(N)=O)c1 + Cl                                                    -27.5
CC(=O)NCCc1cccc(C(N)=O)c1 + O -> CC(=O)O + NCCc1cccc(C(N)=O)c1                                                            9.4
CC(=O)NCCc1cccc(C(N)=O)c1 + C -> CCc1cccc(C(N)=O)c1 + CNC(C)=O                                                            9.2
CCCC(O)C#N + C -> CC#N + CCCCO                                                                                            1.5
CCCC(O)C#N -> CCCC(=O)C#N + [H][H]                                                                                        18.6
CCCC(O)C#N + ClCl -> CC(Cl)CC(O)C#N + Cl                                                                                  -31.9
CCCC(O)C#N + ClCl -> CCCC(O)(Cl)C#N + Cl                                                                                  -29.7
OCN1CCC(S)C1 -> O=CN1CCC(S)C1 + [H][H]                                                                                    1.1
OCN1CCC(S)C1 + ClCl -> OC(Cl)N1CCC(S)C1 + Cl                                                                              -34.4
OCN1CCC(S)C1 + ClCl -> OCN1CCC(S)(Cl)C1 + Cl                                                                              -29.1
CC(C)(Cc1ccccc1)Cc1ccccc1 + ClCl -> CC(CCl)(Cc1ccccc1)Cc1ccccc1 + Cl                                                      -30.6
CC(C)(Cc1ccccc1)Cc1ccccc1 + C -> CC + CC(Cc1ccccc1)Cc1ccccc1                                                              4.1
CC(C)(Cc1ccccc1)Cc1ccccc1 + C -> CC(C)Cc1ccccc1 + CCc1ccccc1                                                              5.0
CC(C)(Cc1ccccc1)Cc1ccccc1 + ClCl -> CC(C)(Cc1ccccc1)Cc1cccc(Cl)c1 + Cl                                                    -29.8
CCC(C)P(=O)(O)O + ClCl -> CCC(CCl)P(=O)(O)O + Cl                                                                          -28.4
CCC(C)P(=O)(O)O + ClCl -> CCC(C)(Cl)P(=O)(O)O + Cl                                                                        -28.7
CCC(C)P(=O)(O)O + C -> CCC + CCP(=O)(O)O                                                                                  2.6